## Computed isomers of C2H6F2OSSi (isolated molecules, 298.15 K, machine-learned potential, ±1.4 kJ/mol)

| isomer | ΔH relative to the lowest isomer listed (kJ/mol) |
| --- | --- |
| FC(F)CO[SiH2]S | 0.0 |
| FC(F)[SiH2]OCS | 124.2 |